Computed tautomers (isolated molecules, 298.15 K, ±1.5 kJ/mol)

tautomer A,tautomer B,ΔH (A to B) (kJ/mol),ΔG (A to B) (kJ/mol)
CSCN=C(O)CO,CSCNC(=O)CO,-50.2,-53.3
CSCNC(O)=CO,CSCNC(=O)CO,-112.4,-113.1
CSCNC(O)C=O,CSCNC(=O)CO,-80.7,-86.3